**Enthalpies of homolysis of C1CC2CNC2S1, computed (gas phase, 298.15 K, machine-learned potential, ±0.4 kcal/mol)**

bond	radicals formed	enthalpy of homolysis (kcal/mol)
C-H	[CH]1CC2CNC2S1 + hydrogen atom, [H]	92.3
C-H	[CH]1NC2SCCC12 + hydrogen atom, [H]	93.4
N-H	C1CC2C[N]C2S1 + hydrogen atom, [H]	95.1
C-H	C1CC2CN[C]2S1 + hydrogen atom, [H]	96.6
C-H	[CH]1CSC2NCC12 + hydrogen atom, [H]	99.1
C-H	C1C[C]2CNC2S1 + hydrogen atom, [H]	103.3